# Computed conformers of O=[N+]([O-])/C=C(\O)CCCl (gas phase, atoms numbered as in the SMILES, hydrogens last, from a machine-learned potential, ±0.4 kJ/mol)

conformer: shape | relative energy (kJ/mol)
1: O1-N2-C4-C5 0°; C4-C5-O6-H11 0°; C4-C5-C7-C8 121°; C5-C7-C8-Cl9 -65°; hydrogen bond O6-H···O1 1.70 Å | 0.0
2: O1-N2-C4-C5 180°; C4-C5-O6-H11 0°; C4-C5-C7-C8 -119°; C5-C7-C8-Cl9 179°; hydrogen bond O6-H···O3 1.70 Å | 2.6
3: O1-N2-C4-C5 0°; C4-C5-O6-H11 1°; C4-C5-C7-C8 -2°; C5-C7-C8-Cl9 -70°; hydrogen bond O6-H···O1 1.68 Å | 6.1
4: O1-N2-C4-C5 0°; C4-C5-O6-H11 0°; C4-C5-C7-C8 0°; C5-C7-C8-Cl9 180°; hydrogen bond O6-H···O1 1.69 Å | 7.2
5: O1-N2-C4-C5 1°; C4-C5-O6-H11 1°; C4-C5-C7-C8 -73°; C5-C7-C8-Cl9 -60°; hydrogen bond O6-H···O1 1.70 Å | 10.3